Electron affinities of radicals (computed, isolated molecules, 298.15 K, machine-learned potential, ±0.02 eV)

radical: anion, electron affinity (eV)
[NH]CC(C=O)CC1CC1: [NH-]CC(C=O)CC1CC1, 1.322
[NH]N(C1NCNCC1C(F)(F)F)C(F)(F)F: [NH-]N(C1NCNCC1C(F)(F)F)C(F)(F)F, 1.375
CSC1(F)C([NH])CC1C(=O)O: CSC1(F)C([NH-])CC1C(=O)O, 1.679
NN(C1NC[N]CC1C(F)(F)F)C(F)(F)F: NN(C1NC[N-]CC1C(F)(F)F)C(F)(F)F, 1.753
NC[C](C=O)CC1CC1: NC[C-](C=O)CC1CC1, 1.860
NN(C1[N]CNCC1C(F)(F)F)C(F)(F)F: NN(C1[N-]CNCC1C(F)(F)F)C(F)(F)F, 1.963
[O]CCOC=CC1CCC1: [O-]CCOC=CC1CCC1, 2.223
CSC1(F)[C](C(=O)O)CC1N: CSC1(F)[C-](C(=O)O)CC1N, 2.244
[S]CC#CCc1ccccc1: [S-]CC#CCc1ccccc1, 2.391
CSC1(F)C(N)CC1C([O])=O: CSC1(F)C(N)CC1C(=O)[O-], 3.861